Computed conformers (gas phase, atoms numbered as in the SMILES, hydrogens last, machine-learned potential, ±0.1 kcal/mol)

C1CC[C@H]2[C@H](C1)C[C@@H]1CCN[C@@H]12:

conformer: shape, ΔE (kcal/mol)
1: C12 on C4 equatorial; C7 on C5 equatorial, 0.00
2: differs in other angles, 4.88
3: differs in other angles, 5.47

C1CC[C@H]2[C@H](C1)C[C@H]1CCNCC[C@@H]12:

1: C14 on C4 equatorial; C7 on C5 equatorial, 0.00
2: C14 on C4 equatorial; C7 on C5 equatorial, 4.68
3: differs in other angles, 5.88
4: differs in other angles, 6.20